Calculated acidities (isolated molecules, 298.15 K, ±0.02 eV):

CS(=O)c1ccc(C2CC2)o1

ion formed	atom	deprotonation enthalpy (eV)
[CH2-]S(=O)c1ccc(C2CC2)o1	C	16.051

CS(=O)c1ccco1

ion formed	atom	deprotonation enthalpy (eV)
[CH2-]S(=O)c1ccco1	C	16.023